Tautomeric equilibria, calculated (isolated molecules, 298.15 K, from a machine-learned potential, ±1.4 kJ/mol)

| tautomer A | tautomer B | ΔH (A to B) (kJ/mol) | ΔG (A to B) (kJ/mol) | B at equilibrium (%) |
| --- | --- | --- | --- | --- |
| Cc1[nH]ncc1Cl | Cc1n[nH]cc1Cl | -2 | -1 | 56 |